Enthalpies of homolysis, calculated (isolated molecules, 298.15 K, ±0.02 eV)

OCc1cc(S)[nH]n1:

bond	radicals formed	enthalpy of homolysis (eV)
S-H	OCc1cc([S])[nH]n1 + hydrogen atom, [H]	3.318
C-H	O[CH]c1cc(S)[nH]n1 + hydrogen atom, [H]	3.608
C-O	hydroxyl radical, [OH] + [CH2]c1cc(S)[nH]n1	3.629
C-S	OCc1c[c][nH]n1 + sulfanyl radical, [SH]	4.080
N-H	OCC1=N[N]C(S)=C1 + hydrogen atom, [H]	4.238
C-C	[CH2]O + Sc1c[c]n[nH]1	4.552
O-H	[O]Cc1cc(S)[nH]n1 + hydrogen atom, [H]	4.591
C-H	OCc1[c]c(S)[nH]n1 + hydrogen atom, [H]	5.260

Oc1cc(S)n[nH]1:

bond	radicals formed	enthalpy of homolysis (eV)
O-H	[O]c1cc(S)n[nH]1 + hydrogen atom, [H]	3.308
S-H	Oc1cc([S])n[nH]1 + hydrogen atom, [H]	3.493
N-H	OC1=CC(S)=N[N]1 + hydrogen atom, [H]	3.886
C-S	Oc1c[c]n[nH]1 + sulfanyl radical, [SH]	3.978
C-O	hydroxyl radical, [OH] + Sc1c[c][nH]n1	5.027
C-H	Oc1[c]c(S)n[nH]1 + hydrogen atom, [H]	5.272

C#Cc1cncc(C)c1:

bond	radicals formed	enthalpy of homolysis (eV)
C-H	C#Cc1cncc([CH2])c1 + hydrogen atom, [H]	3.908
C-C	C#Cc1c[c]cnc1 + methyl radical, [CH3]	4.516
C-H	C#Cc1cn[c]c(C)c1 + hydrogen atom, [H]	4.648
C-H	C#Cc1[c]ncc(C)c1 + hydrogen atom, [H]	4.697
C-H	C#Cc1[c]c(C)cnc1 + hydrogen atom, [H]	4.903
C-H	[C]#Cc1cncc(C)c1 + hydrogen atom, [H]	5.692
C-C	[C]#C + Cc1c[c]cnc1	6.053

C=Cc1cncc(C)c1:

bond	radicals formed	enthalpy of homolysis (eV)
C-H	[CH2]c1cncc(C=C)c1 + hydrogen atom, [H]	3.903
C-H	C=[C]c1cncc(C)c1 + hydrogen atom, [H]	4.482
C-C	C=Cc1c[c]cnc1 + methyl radical, [CH3]	4.501
C-H	C=Cc1[c]ncc(C)c1 + hydrogen atom, [H]	4.614
C-H	C=Cc1cn[c]c(C)c1 + hydrogen atom, [H]	4.641
C-H	[CH]=Cc1cncc(C)c1 + hydrogen atom, [H]	4.812
C-H	C=Cc1[c]c(C)cnc1 + hydrogen atom, [H]	4.833
C-C	vinyl radical, [CH]=C + Cc1c[c]cnc1	5.034

C=Cc1cncc(S)c1:

bond	radicals formed	enthalpy of homolysis (eV)
S-H	C=Cc1cncc([S])c1 + hydrogen atom, [H]	3.506
C-S	C=Cc1c[c]cnc1 + sulfanyl radical, [SH]	3.806
C-H	C=[C]c1cncc(S)c1 + hydrogen atom, [H]	4.487
C-H	C=Cc1[c]ncc(S)c1 + hydrogen atom, [H]	4.645
C-H	C=Cc1cn[c]c(S)c1 + hydrogen atom, [H]	4.655
C-H	[CH]=Cc1cncc(S)c1 + hydrogen atom, [H]	4.827
C-H	C=Cc1[c]c(S)cnc1 + hydrogen atom, [H]	4.862
C-C	vinyl radical, [CH]=C + Sc1c[c]cnc1	5.048

CCc1cncc(C)c1:

bond	radicals formed	enthalpy of homolysis (eV)
C-C	methyl radical, [CH3] + [CH2]c1cncc(C)c1	3.372
C-H	C[CH]c1cncc(C)c1 + hydrogen atom, [H]	3.792
C-H	[CH2]c1cncc(CC)c1 + hydrogen atom, [H]	3.896
C-H	[CH2]Cc1cncc(C)c1 + hydrogen atom, [H]	4.408
C-C	ethyl radical, [CH2]C + Cc1c[c]cnc1	4.447
C-C	CCc1c[c]cnc1 + methyl radical, [CH3]	4.493
C-H	CCc1[c]ncc(C)c1 + hydrogen atom, [H]	4.634
C-H	CCc1cn[c]c(C)c1 + hydrogen atom, [H]	4.638
C-H	CCc1[c]c(C)cnc1 + hydrogen atom, [H]	4.837

CCc1cncc(N)c1:

bond	radicals formed	enthalpy of homolysis (eV)
C-C	methyl radical, [CH3] + [CH2]c1cncc(N)c1	3.369
C-H	C[CH]c1cncc(N)c1 + hydrogen atom, [H]	3.785
N-H	CCc1cncc([NH])c1 + hydrogen atom, [H]	3.941
C-H	[CH2]Cc1cncc(N)c1 + hydrogen atom, [H]	4.416
C-C	ethyl radical, [CH2]C + Nc1c[c]cnc1	4.442
C-N	CCc1c[c]cnc1 + amino radical, [NH2]	4.506
C-H	CCc1cn[c]c(N)c1 + hydrogen atom, [H]	4.616
C-H	CCc1[c]ncc(N)c1 + hydrogen atom, [H]	4.676
C-H	CCc1[c]c(N)cnc1 + hydrogen atom, [H]	4.874

COc1cncc(O)c1:

bond	radicals formed	enthalpy of homolysis (eV)
C-O	methyl radical, [CH3] + [O]c1cncc(O)c1	2.826
O-H	COc1cncc([O])c1 + hydrogen atom, [H]	3.753
C-H	[CH2]Oc1cncc(O)c1 + hydrogen atom, [H]	4.251
C-O	methoxy radical, C[O] + Oc1c[c]cnc1	4.405
C-H	COc1[c]ncc(O)c1 + hydrogen atom, [H]	4.634
C-H	COc1cn[c]c(O)c1 + hydrogen atom, [H]	4.639
C-O	COc1c[c]cnc1 + hydroxyl radical, [OH]	4.816
C-H	COc1[c]c(O)cnc1 + hydrogen atom, [H]	4.949